## Vibrations of CCc1c[nH]c2cc(Cc3ccccc3)ccc12, C17H17N, computed (gas phase, harmonic)

Harmonic vibrations (cm^-1): 8, 27, 46, 69, 85, 142, 166, 203, 226, 245, 277, 313, 324, 346, 410, 428, 442, 452, 474, 522, 575, 599, 623, 630, 642, 670, 712, 756, 766, 776, 792, 803, 814, 832, 840, 860, 871, 926, 942, 960, 967, 973, 987, 1004, 1019, 1050, 1055, 1095, 1098, 1103, 1112, 1156, 1171, 1175, 1198, 1201, 1233, 1253, 1262, 1282, 1313, 1331, 1343, 1362, 1364, 1376, 1384, 1412, 1439, 1482, 1489, 1490, 1493, 1503, 1513, 1533, 1539, 1601, 1622, 1633, 1654, 1675, 3029, 3029, 3038, 3071, 3072, 3116, 3120, 3167, 3169, 3170, 3175, 3184, 3186, 3194, 3206, 3249, 3695
Zero-point energy: 185.0 kcal/mol
Entropy at 298.15 K (vibrations below 60 cm^-1 counted as 60): 522.2 J/(mol K)
Rotational constants (GHz): 1.146, 0.194, 0.179